Isomers (calculated, isolated molecules, 298.15 K)

**C10H13NO3 (±1 kJ/mol)**

isomer,enthalpy above the lowest of these (kJ/mol)
CN(C)/C=C/C(=O)OCc1ccco1,0
CN(C)/C=C\C(=O)OCc1ccco1,23

**C10H13F3N4O2S2 (±1.3 kJ/mol)**

isomer,enthalpy above the lowest of these (kJ/mol)
NC(=O)[C@]1(SC[C@H](F)CO)[C@H](Cc2nnns2)[C@H]1C(F)F,0
NC(=O)[C@]1(SC[C@H](F)CO)[C@@H](Cc2nnns2)[C@@H]1C(F)F,10
NC(=O)[C@]1(SC[C@H](F)CO)[C@@H](Cc2nnns2)[C@H]1C(F)F,12
NC(=O)[C@]1(SC[C@@H](F)CO)[C@@H](Cc2nnns2)[C@@H]1C(F)F,19

**C12H14O3 (±1 kJ/mol)**

isomer,enthalpy above the lowest of these (kJ/mol)
Cc1ccc(C(=O)/C=C\[C@H](O)CO)cc1,0
Cc1ccc(C(=O)/C=C/[C@H](O)CO)cc1,5

**C9H11NOS (±0.9 kJ/mol)**

isomer,enthalpy above the lowest of these (kJ/mol)
C#C[C@H](C=C)S/C=C\NC(C)=O,0
C#C[C@H](C=C)S/C=C/NC(C)=O,8

**C8H8O2 (±0.8 kJ/mol)**

isomer,enthalpy above the lowest of these (kJ/mol)
CC(=O)/C=C/c1ccco1,0
CC(=O)/C=C\c1ccco1,13

**C6H8BF3O5 (±3 kJ/mol)**

isomer,enthalpy above the lowest of these (kJ/mol)
C=C[C@H](OC(=O)CB(O)O)OC(F)(F)F,0
C=C[C@H](OC(=O)COC(F)(F)F)B(O)O,56

**C8H15N6O4PS (±1.3 kJ/mol)**

isomer,enthalpy above the lowest of these (kJ/mol)
CO[C@](C)(NP(C)C)O/C(=N\O)C(=O)Nc1nnsn1,0
CO[C@](C)(NP(C)C)O/C(=N/O)C(=O)Nc1nnsn1,3

**C9H14F2S (±0.9 kJ/mol)**

isomer,enthalpy above the lowest of these (kJ/mol)
FC(F)[C@H]1CC[C@H]2CCCS[C@@H]21,0
FC(F)[C@H]1CC[C@@H]2CCCS[C@@H]21,6
FC(F)[C@H]1CC[C@H]2CCCS[C@H]21,7
FC(F)[C@H]1CC[C@@H]2CCCS[C@H]21,8